## Conformers, calculated (isolated molecules, atoms numbered as in the SMILES, hydrogens last, machine-learned potential, ±0.1 kcal/mol)

### C=CC[N@@]1C[C@@H]1C#CC

conformer: shape | ΔE (kcal/mol)
1: C1-C2-C3-N4 0°; C2-C3-N4-C5 -153° | 0.00
2: C1-C2-C3-N4 0°; C2-C3-N4-C5 -154° | 0.01
3: C1-C2-C3-N4 125°; C2-C3-N4-C5 -154° | 0.43
4: C1-C2-C3-N4 -125°; C2-C3-N4-C5 87° | 0.43
5: C1-C2-C3-N4 3°; C2-C3-N4-C5 88° | 0.52

### C=CC[N@@]1C[C@@H]1CC(C)=O

1: C1-C2-C3-N4 117°; C2-C3-N4-C5 -156°; C5-C6-C7-C8 -151°; C6-C7-C8-C9 91° | 0.00
2: C1-C2-C3-N4 -123°; C2-C3-N4-C5 88°; C5-C6-C7-C8 -150°; C6-C7-C8-C9 167° | 0.06
3: C1-C2-C3-N4 -123°; C2-C3-N4-C5 87°; C5-C6-C7-C8 -150°; C6-C7-C8-C9 85° | 0.31
4: C1-C2-C3-N4 -120°; C2-C3-N4-C5 -151°; C5-C6-C7-C8 -146°; C6-C7-C8-C9 95° | 0.34
5: C1-C2-C3-N4 122°; C2-C3-N4-C5 -154°; C5-C6-C7-C8 89°; C6-C7-C8-C9 -178° | 0.79

### C=CC[N@@]1C[C@@H]1CF

1: C1-C2-C3-N4 122°; C2-C3-N4-C5 -153°; C5-C6-C7-F8 87° | 0.00
2: C1-C2-C3-N4 -125°; C2-C3-N4-C5 86°; C5-C6-C7-F8 -155° | 0.01
3: C1-C2-C3-N4 -4°; C2-C3-N4-C5 -156°; C5-C6-C7-F8 86° | 0.23
4: C1-C2-C3-N4 2°; C2-C3-N4-C5 90°; C5-C6-C7-F8 91° | 0.32
5: C1-C2-C3-N4 124°; C2-C3-N4-C5 87°; C5-C6-C7-F8 89° | 1.12

### C=CC[N@@]1C[C@H]1CF

1: C1-C2-C3-N4 -124°; C2-C3-N4-C5 91°; C5-C6-C7-F8 148° | 0.00
2: C1-C2-C3-N4 -124°; C2-C3-N4-C5 89°; C5-C6-C7-F8 4° | 0.69
3: C1-C2-C3-N4 -122°; C2-C3-N4-C5 -156°; C5-C6-C7-F8 154° | 0.76
4: C1-C2-C3-N4 128°; C2-C3-N4-C5 -157°; C5-C6-C7-F8 159° | 0.86
5: C1-C2-C3-N4 1°; C2-C3-N4-C5 -157°; C5-C6-C7-F8 162° | 0.86

### C=CC[N@@]1C[C@@H]1N(C)C

1: C1-C2-C3-N4 126°; C2-C3-N4-C5 -158°; C5-C6-N7-C8 88° | 0.00
2: C1-C2-C3-N4 124°; C2-C3-N4-C5 -158°; C5-C6-N7-C8 -25° | 0.28
3: C1-C2-C3-N4 2°; C2-C3-N4-C5 89°; C5-C6-N7-C8 -144° | 0.29
4: C1-C2-C3-N4 -125°; C2-C3-N4-C5 88°; C5-C6-N7-C8 -145° | 0.33
5: C1-C2-C3-N4 3°; C2-C3-N4-C5 86°; C5-C6-N7-C8 -147° | 0.58

### C=CC[N@@]1C[C@@H]1OC(C)=O

1: C1-C2-C3-N4 -126°; C2-C3-N4-C5 -156°; C5-C6-O7-C8 -160°; C6-O7-C8-C9 176° | 0.00
2: C1-C2-C3-N4 131°; C2-C3-N4-C5 -155°; C5-C6-O7-C8 -158°; C6-O7-C8-C9 175° | 0.53
3: C1-C2-C3-N4 -1°; C2-C3-N4-C5 -154°; C5-C6-O7-C8 94°; C6-O7-C8-C9 -180° | 0.90
4: C1-C2-C3-N4 123°; C2-C3-N4-C5 -155°; C5-C6-O7-C8 95°; C6-O7-C8-C9 -180° | 1.14
5: C1-C2-C3-N4 -124°; C2-C3-N4-C5 87°; C5-C6-O7-C8 98°; C6-O7-C8-C9 -180° | 1.22